## Heats of reaction, calculated (isolated molecules, 298.15 K, from a machine-learned potential, ±3 kJ/mol)

| reaction | type | reaction enthalpy (kJ/mol) | ΔG (kJ/mol) | log10 K |
| --- | --- | --- | --- | --- |
| CC(=O)CCC(N)=S + C#N → CC(O)(C#N)CCC(N)=S | addition of hydrogen cyanide to the carbonyl group | -43 | 9 | -1.6 |
| CC(=O)CCC(N)=S + CO → COC(C)(O)CCC(N)=S | addition of methanol to the carbonyl group | -30 | 28 | -5.0 |
| CC(=O)CCC(N)=S + C → CCCC(C)=O + NC=S | exchange of groups with methane | 45 | 34 | -5.9 |
| CC(=O)CCC(N)=S + NO → CC(CCC(N)=S)=NO + O | oxime formation | -39 | -32 | 5.5 |